Calculated enthalpies of homolysis (isolated molecules, 298.15 K, from a machine-learned potential, ±1.9 kJ/mol):

C#CCCCCCF

bond	radicals formed	enthalpy of homolysis (kJ/mol)
C-C	[C]#C + [CH2]CCCCF	524.3
C-C	C#C[CH2] + [CH2]CCCF	328.9
C-C	C#CC[CH2] + [CH2]CCF	377.7
C-C	C#CCC[CH2] + [CH2]CF	377.7
C-C	C#CCCC[CH2] + [CH2]F	384.7
C-F	C#CCCCC[CH2] + [F] (fluorine atom)	473.8
C-H	[C]#CCCCCCF + [H] (hydrogen atom)	557.1
C-H	C#C[CH]CCCCF + [H] (hydrogen atom)	371.4
C-H	C#CC[CH]CCCF + [H] (hydrogen atom)	418.8
C-H	C#CCC[CH]CCF + [H] (hydrogen atom)	416.7
C-H	C#CCCC[CH]CF + [H] (hydrogen atom)	419.2
C-H	C#CCCCC[CH]F + [H] (hydrogen atom)	416.4

C#CCCCCCN

bond	radicals formed	enthalpy of homolysis (kJ/mol)
C-C	[C]#C + [CH2]CCCCN	524.3
C-C	C#C[CH2] + [CH2]CCCN	329.0
C-C	C#CC[CH2] + [CH2]CCN	376.0
C-C	C#CCC[CH2] + [CH2]CN	373.2
C-C	C#CCCC[CH2] + [CH2]N	342.0
C-N	C#CCCCC[CH2] + [NH2] (amino radical)	357.0
C-H	[C]#CCCCCCN + [H] (hydrogen atom)	557.0
C-H	C#C[CH]CCCCN + [H] (hydrogen atom)	372.2
C-H	C#CC[CH]CCCN + [H] (hydrogen atom)	418.1
C-H	C#CCC[CH]CCN + [H] (hydrogen atom)	414.3
C-H	C#CCCC[CH]CN + [H] (hydrogen atom)	414.7
C-H	C#CCCCC[CH]N + [H] (hydrogen atom)	385.3
N-H	C#CCCCCC[NH] + [H] (hydrogen atom)	414.8

C#CCCCCCc1ccccc1

bond	radicals formed	enthalpy of homolysis (kJ/mol)
C-C	[C]#C + [CH2]CCCCc1ccccc1	524.6
C-C	C#C[CH2] + [CH2]CCCc1ccccc1	328.6
C-C	C#CC[CH2] + [CH2]CCc1ccccc1	377.8
C-C	C#CCC[CH2] + [CH2]Cc1ccccc1	376.0
C-C	C#CCCC[CH2] + [CH2]c1ccccc1 (benzyl radical)	323.8
C-C	C#CCCCC[CH2] + [c]1ccccc1 (phenyl radical)	430.5
C-H	[C]#CCCCCCc1ccccc1 + [H] (hydrogen atom)	557.0
C-H	C#C[CH]CCCCc1ccccc1 + [H] (hydrogen atom)	374.2
C-H	C#CC[CH]CCCc1ccccc1 + [H] (hydrogen atom)	419.5
C-H	C#CCC[CH]CCc1ccccc1 + [H] (hydrogen atom)	411.9
C-H	C#CCCC[CH]Cc1ccccc1 + [H] (hydrogen atom)	416.0
C-H	C#CCCCC[CH]c1ccccc1 + [H] (hydrogen atom)	372.2
C-H	C#CCCCCCc1[c]cccc1 + [H] (hydrogen atom)	470.2
C-H	C#CCCCCCc1c[c]ccc1 + [H] (hydrogen atom)	470.5
C-H	C#CCCCCCc1cc[c]cc1 + [H] (hydrogen atom)	472.3

C#CCCCCF

bond	radicals formed	enthalpy of homolysis (kJ/mol)
C-C	[C]#C + [CH2]CCCF	525.0
C-C	C#C[CH2] + [CH2]CCF	330.4
C-C	C#CC[CH2] + [CH2]CF	382.5
C-C	C#CCC[CH2] + [CH2]F	386.2
C-F	C#CCCC[CH2] + [F] (fluorine atom)	474.4
C-H	[C]#CCCCCF + [H] (hydrogen atom)	557.0
C-H	C#C[CH]CCCF + [H] (hydrogen atom)	372.2
C-H	C#CC[CH]CCF + [H] (hydrogen atom)	420.0
C-H	C#CCC[CH]CF + [H] (hydrogen atom)	420.0
C-H	C#CCCC[CH]F + [H] (hydrogen atom)	416.0

C#CCCCCNC(C)=O

bond	radicals formed	enthalpy of homolysis (kJ/mol)
C-C	[C]#C + [CH2]CCCNC(C)=O	524.9
C-C	C#C[CH2] + [CH2]CCNC(C)=O	329.7
C-C	C#CC[CH2] + [CH2]CNC(C)=O	381.3
C-C	C#CCC[CH2] + [CH2]NC(C)=O	349.8
C-N	C#CCCC[CH2] + CC([NH])=O	401.7
C-N	C#CCCCC[NH] + C[C]=O (acetyl radical)	403.5
C-C	C#CCCCCN[C]=O + [CH3] (methyl radical)	366.5
C-H	[C]#CCCCCNC(C)=O + [H] (hydrogen atom)	554.9
C-H	C#C[CH]CCCNC(C)=O + [H] (hydrogen atom)	370.2
C-H	C#CC[CH]CCNC(C)=O + [H] (hydrogen atom)	412.0
C-H	C#CCC[CH]CNC(C)=O + [H] (hydrogen atom)	412.4
C-H	C#CCCC[CH]NC(C)=O + [H] (hydrogen atom)	390.5
N-H	C#CCCCC[N]C(C)=O + [H] (hydrogen atom)	448.3
C-H	C#CCCCCNC([CH2])=O + [H] (hydrogen atom)	413.6

C#CCCCCO

bond	radicals formed	enthalpy of homolysis (kJ/mol)
C-C	[C]#C + [CH2]CCCO	526.1
C-C	C#C[CH2] + [CH2]CCO	330.6
C-C	C#CC[CH2] + [CH2]CO	379.3
C-C	C#CCC[CH2] + [CH2]O	363.1
C-O	C#CCCC[CH2] + [OH] (hydroxyl radical)	395.0
C-H	[C]#CCCCCO + [H] (hydrogen atom)	557.0
C-H	C#C[CH]CCCO + [H] (hydrogen atom)	369.9
C-H	C#CC[CH]CCO + [H] (hydrogen atom)	414.5
C-H	C#CCC[CH]CO + [H] (hydrogen atom)	418.0
C-H	C#CCCC[CH]O + [H] (hydrogen atom)	397.7
O-H	C#CCCCC[O] + [H] (hydrogen atom)	438.4